Distorted molecules: calculated positions (Å), displacements from the relaxed shape (Å), forces (eV/Å, ±0.009) and work on the way back, half of force times distance (eV); atoms in the order of the SMILES, hydrogens last

**COC(=O)C[C@@H](CC(=O)O)N=O**

21
positions, displacements, forces, work
C -3.493 1.257 0.549 0.045 0.004 -0.095 -2.763 -1.038 4.375 0.272
O -2.373 1.393 -0.166 -0.042 -0.092 -0.072 2.858 1.547 -1.275 0.085
C -1.290 0.785 0.353 -0.008 0.021 0.037 0.858 0.634 -3.376 0.059
O -1.346 -0.021 1.196 -0.020 0.007 -0.028 -0.132 -1.689 2.808 0.044
C -0.033 1.083 -0.464 0.026 -0.013 0.037 -0.441 0.558 -1.493 0.037
C 1.219 0.319 -0.062 0.063 0.044 0.036 -2.383 -2.370 -1.126 0.147
C 1.044 -1.189 -0.396 0.025 0.005 0.039 -1.247 0.397 0.109 0.012
C 2.286 -1.954 0.043 0.064 0.021 0.030 -12.451 -5.395 -8.890 0.588
O 3.108 -1.587 0.633 -0.029 -0.052 -0.025 11.709 5.257 8.388 0.411
O 2.169 -3.262 -0.417 0.011 -0.003 -0.029 2.505 -0.375 1.411 0.006
N 2.316 0.775 -0.850 0.018 -0.045 0.061 1.822 2.769 0.279 0.037
O 2.811 1.824 -0.389 -0.005 0.042 0.015 -0.710 -1.823 -0.907 0.043
H -3.411 1.481 1.698 -0.029 0.016 0.001 0.499 -0.354 -1.944 0.011
H -4.267 1.940 0.261 0.004 0.012 0.041 -0.171 0.116 -0.865 0.017
H -3.807 0.207 0.524 0.048 -0.012 -0.007 -0.433 0.284 -0.090 0.012
H -0.248 0.999 -1.577 0.050 0.040 -0.021 0.054 -0.227 1.314 0.017
H 0.204 2.123 -0.357 0.052 -0.034 0.004 -0.013 0.804 0.213 0.014
H 1.357 0.476 0.952 -0.034 0.050 -0.001 0.677 0.311 1.995 0.005
H 0.868 -1.232 -1.514 -0.029 0.104 -0.004 0.254 -0.425 1.282 0.028
H 0.132 -1.626 0.167 -0.009 -0.011 0.113 1.502 0.724 -1.050 0.070
H 3.026 -3.646 -0.009 0.069 0.041 0.045 -1.989 0.295 -1.158 0.089

Sum of the work: 2.006 eV. Energy above the relaxed shape: 1.876 eV

**C=C(C)[C@@H]1CC[C@H]1C1CCC1**

29
positions, displacements, forces, work
C 2.172 -1.116 0.801 0.000 0.000 0.000 0.030 -0.029 -0.002 0.000
C 0.939 -1.618 0.714 0.000 0.000 0.000 0.006 0.003 -0.045 0.000
C 0.548 -2.890 1.408 0.000 0.000 0.000 0.019 -0.016 0.030 0.000
C -0.151 -0.981 -0.087 0.000 0.000 0.000 0.014 0.001 0.020 0.000
C -0.721 -1.776 -1.294 0.000 0.000 0.000 0.004 -0.009 -0.002 0.000
C -0.895 -0.433 -2.030 0.000 0.000 0.000 0.011 -0.009 -0.036 0.000
C 0.131 0.191 -1.057 0.000 0.000 0.000 0.018 -0.026 -0.038 0.000
C -0.073 1.619 -0.613 0.000 0.000 0.000 -0.023 -0.246 0.302 0.000
C -1.431 2.066 -0.022 0.000 0.000 0.000 -0.034 0.009 -0.031 0.000
C -0.652 3.010 0.919 0.000 0.000 0.000 -0.008 -0.234 0.192 0.000
C 0.593 2.129 0.687 0.000 0.000 0.000 0.041 -2.597 2.390 0.000
H 2.935 -1.614 1.384 0.000 0.000 0.000 -0.006 0.001 -0.005 0.000
H 2.450 -0.199 0.301 0.000 0.000 0.000 -0.008 -0.007 0.007 0.000
H 1.378 -3.305 1.977 0.000 0.000 0.000 -0.026 0.008 -0.016 0.000
H 0.216 -3.636 0.684 0.000 0.000 0.000 -0.006 -0.006 -0.002 0.000
H -0.287 -2.715 2.090 0.000 0.000 0.000 0.001 0.000 0.002 0.000
H -0.981 -0.720 0.578 0.000 0.000 0.000 0.002 0.009 0.010 0.000
H 0.064 -2.380 -1.751 0.000 0.000 0.000 -0.013 0.002 0.000 0.000
H -1.603 -2.391 -1.130 0.000 0.000 0.000 0.010 0.011 -0.006 0.000
H -0.675 -0.401 -3.095 0.000 0.000 0.000 0.003 0.001 0.012 0.000
H -1.887 -0.015 -1.858 0.000 0.000 0.000 -0.021 0.002 0.005 0.000
H 1.138 0.067 -1.467 0.000 0.000 0.000 -0.018 0.008 0.006 0.000
H 0.184 2.291 -1.436 0.000 0.000 0.000 0.064 0.046 0.017 0.000
H -2.166 2.500 -0.697 0.000 0.000 0.000 0.020 0.006 -0.001 0.000
H -1.901 1.259 0.542 0.000 0.000 0.000 0.012 0.001 0.005 0.000
H -1.013 3.126 1.939 0.000 0.000 0.000 -0.001 0.020 -0.032 0.000
H -0.527 3.995 0.470 0.000 0.000 0.000 0.064 0.006 -0.012 0.000
H 0.664 1.087 1.646 0.016 -0.240 0.222 -0.207 3.256 -2.996 0.725
H 1.566 2.610 0.613 0.000 0.000 0.000 0.051 -0.216 0.221 0.000

Sum of the work: 0.725 eV. Energy above the relaxed shape: 0.981 eV

**C=C(C)CNC(=O)[C@@H](N)SC**

25
positions, displacements, forces, work
C -2.864 2.379 -0.212 -0.004 0.020 0.025 -2.489 0.817 -0.672 -0.005
C -1.604 2.093 -0.167 -0.042 0.030 -0.001 2.878 -1.037 0.777 0.076
C -0.590 2.728 -1.076 -0.061 0.040 -0.021 3.042 -1.182 2.152 0.139
C -1.065 1.052 0.902 -0.013 -0.015 0.060 0.632 0.653 -3.454 0.113
N -0.367 -0.101 0.177 0.050 -0.025 -0.033 -3.849 3.274 2.054 0.171
C 0.943 -0.104 0.141 0.022 0.107 0.003 -1.604 -6.112 -2.401 0.348
O 1.695 0.565 0.717 -0.019 -0.011 0.085 3.203 3.545 2.024 -0.036
C 1.415 -1.388 -0.666 -0.016 0.018 0.018 0.199 0.939 -2.088 0.012
N 2.747 -1.723 -0.298 -0.021 -0.007 -0.054 0.056 2.339 2.894 0.087
S 0.265 -2.801 -0.639 -0.080 0.062 -0.005 0.461 -0.153 -0.713 0.021
C 0.513 -3.279 1.035 0.017 -0.012 -0.079 -1.917 0.887 1.712 0.089
H -3.551 1.873 0.427 0.029 -0.014 0.008 -0.476 -0.172 0.394 0.004
H -3.300 3.094 -0.923 -0.067 0.009 0.023 0.354 -0.315 0.358 0.009
H -0.967 3.405 -1.777 0.015 0.010 -0.031 -0.796 1.021 -0.852 -0.012
H 0.259 3.258 -0.427 0.033 0.055 0.034 -1.754 -1.023 -1.365 0.080
H -0.055 1.911 -1.631 -0.050 -0.015 0.001 -0.348 0.736 0.401 -0.003
H -0.299 1.550 1.457 -0.005 0.024 -0.018 0.336 0.109 0.637 0.005
H -1.905 0.764 1.488 -0.036 0.049 0.018 -0.330 -0.689 0.544 0.006
H -0.999 -0.823 -0.126 -0.023 -0.025 0.090 0.765 -0.275 -0.445 0.025
H 1.364 -1.109 -1.769 -0.002 -0.020 -0.037 -0.165 -0.077 1.052 0.019
H 3.274 -2.136 -1.000 -0.038 -0.015 -0.010 0.960 -0.629 -1.407 0.006
H 3.218 -0.855 0.115 0.012 0.008 0.034 -0.847 -1.767 -0.892 0.027
H -0.022 -2.509 1.657 -0.008 0.021 -0.075 0.475 -0.687 -0.283 -0.001
H 1.532 -3.247 1.344 -0.019 0.062 -0.028 0.835 -0.312 -0.131 0.016
H 0.012 -4.226 1.263 -0.026 0.016 0.005 0.382 0.110 -0.297 0.005

Sum of the work: 1.202 eV. Energy above the relaxed shape: 1.234 eV

**CN(C)CCCP(C)(C)=O**

28
positions, displacements, forces, work
C 0.869 2.064 -0.617 0.004 -0.026 0.047 1.056 -1.992 -4.291 0.073
N 0.660 1.400 0.587 -0.032 0.022 -0.008 -0.711 -0.047 1.866 -0.003
C 0.639 2.432 1.750 -0.071 0.107 0.054 5.935 -4.403 -2.489 0.513
C 1.688 0.377 0.753 -0.041 0.001 -0.031 1.196 3.370 6.466 0.123
C 1.552 -0.808 0.012 -0.051 0.018 0.150 2.172 -2.601 -7.177 0.617
C 0.280 -1.610 0.052 -0.036 0.027 -0.002 -0.695 0.465 -0.493 -0.019
P -1.174 -1.120 -0.962 -0.083 -0.037 0.000 2.619 2.423 0.234 0.154
C -2.159 -0.046 0.093 0.040 0.098 -0.005 -2.246 -1.062 -1.015 0.094
C -2.049 -2.607 -1.321 -0.048 -0.001 -0.030 1.975 -0.600 -4.278 -0.017
O -0.655 -0.428 -2.155 0.020 -0.054 0.039 -0.200 0.083 -0.800 0.020
H 0.253 2.870 -0.822 0.167 0.024 -0.068 -2.027 1.302 -0.091 0.151
H 1.829 2.535 -0.701 -0.014 -0.061 0.008 1.330 0.138 0.200 0.013
H 0.801 1.327 -1.593 0.039 -0.083 -0.089 -0.090 1.715 2.554 0.187
H 1.712 2.843 1.731 0.050 -0.033 -0.026 -1.690 0.428 0.198 0.052
H -0.141 3.006 1.569 -0.049 -0.044 0.001 -3.162 3.141 -0.487 -0.008
H 0.584 1.820 2.593 0.028 0.018 -0.046 -0.518 -0.524 1.622 0.049
H 2.707 0.868 0.773 -0.023 0.044 0.112 -0.468 -0.495 -1.129 0.069
H 1.718 0.197 1.918 0.054 0.169 0.099 -0.635 -0.344 -1.677 0.129
H 2.423 -1.546 0.012 -0.033 -0.071 -0.052 -0.882 1.152 0.947 0.051
H 1.754 -0.454 -1.142 0.074 0.067 0.040 -0.848 -0.832 2.240 0.014
H 0.126 -1.685 1.069 0.107 -0.020 -0.036 -1.387 0.022 2.535 0.120
H 0.371 -2.634 -0.179 -0.129 0.036 0.071 0.970 -1.284 -0.821 0.115
H -2.514 -0.716 0.864 0.005 0.024 -0.089 -0.064 -0.032 0.776 0.035
H -1.703 0.858 0.536 -0.037 0.120 0.092 -0.138 -0.648 -0.826 0.074
H -3.111 0.059 -0.544 -0.039 -0.090 -0.060 1.259 0.751 0.930 0.086
H -3.038 -2.391 -1.751 -0.119 -0.025 0.075 0.624 -0.195 -0.515 0.054
H -1.250 -3.366 -2.018 0.141 -0.110 -0.102 -2.759 2.395 2.048 0.431
H -2.241 -3.001 -0.425 0.008 0.125 -0.061 -0.617 -2.325 3.473 0.254

Sum of the work: 3.430 eV. Energy above the relaxed shape: 3.570 eV

**C=C(C)/C=N\CBr**

15
positions, displacements, forces, work
C -0.121 -1.221 -0.878 0.041 0.039 -0.080 0.276 -0.470 4.592 0.187
C -0.162 -0.696 0.385 0.003 -0.057 0.000 -0.593 2.732 -0.976 0.079
C 0.298 -1.317 1.681 -0.027 -0.028 0.034 3.713 1.843 -1.999 0.110
C -0.723 0.731 0.535 0.016 0.015 -0.034 0.011 1.830 -0.604 -0.024
N -0.534 1.901 -0.146 0.022 0.106 -0.055 -4.210 -5.207 6.116 0.490
C 0.288 1.683 -1.099 -0.080 -0.120 0.090 9.187 3.730 -7.229 0.917
Br -0.507 1.785 -2.914 0.111 0.011 -0.041 -0.338 -0.307 -0.044 0.020
H -0.751 -0.775 -1.550 -0.195 0.016 0.140 -0.701 0.826 -2.286 0.085
H 0.199 -2.228 -0.847 -0.016 0.042 0.039 0.264 -0.951 -0.990 0.041
H 1.252 -0.715 2.089 0.080 0.028 0.024 -2.459 -1.183 -0.422 0.120
H -0.487 -1.468 2.337 -0.028 -0.175 -0.069 -1.262 0.026 1.575 0.039
H 0.694 -2.244 1.349 0.062 0.072 -0.113 0.377 -1.199 0.250 0.046
H -1.354 0.924 1.365 0.049 0.114 -0.063 -0.552 -0.332 1.012 0.064
H 1.249 0.987 -1.277 0.197 0.029 -0.047 -2.829 0.290 1.175 0.302
H 0.891 2.704 -1.177 -0.005 -0.045 0.026 -0.885 -1.630 -0.172 -0.037

Sum of the work: 2.439 eV. Energy above the relaxed shape: 2.529 eV